Geometry of COC/C=C/CC(N)=O, C6H11NO2 (calculated, gas phase, Å, at the energy minimum)

Rotational constants (GHz): 4.567, 0.586, 0.536

20
COC/C=C/CC(N)=O
C -3.155 -1.535 -0.669
O -2.150 -0.657 -0.214
C -1.160 -0.451 -1.203
C -0.186 0.551 -0.686
C 1.109 0.294 -0.497
C 2.087 1.279 0.060
C 2.557 0.966 1.476
N 1.643 0.349 2.265
O 3.661 1.285 1.871
H -3.652 -1.136 -1.559
H -3.881 -1.640 0.131
H -2.740 -2.518 -0.912
H -1.635 -0.086 -2.123
H -0.653 -1.394 -1.439
H -0.584 1.532 -0.450
H 1.486 -0.698 -0.726
H 2.986 1.344 -0.549
H 1.638 2.273 0.092
H 1.887 0.160 3.219
H 0.742 0.084 1.913